Calculated forces (hartree/bohr, ±0.00018) and positions (bohr), distorted molecules. Atoms in the order of the SMILES, hydrogens last

**C[S@](=O)/C=C/C=C\C=C\C=O**

Energy above the relaxed shape: 0.1392 hartree

atom	Fx (hartree/bohr)	Fy (hartree/bohr)	Fz (hartree/bohr)	x (bohr)	y (bohr)	z (bohr)
C1	0.0428	-0.0807	0.0513	5.363	-1.418	5.447
S2	0.0034	-0.0211	-0.0907	2.216	-2.532	5.520
O3	-0.0108	0.0282	0.0477	2.223	-4.452	3.268
C4	-0.0098	-0.0574	-0.0533	0.992	0.409	4.126
C5	0.0628	-0.0752	0.1337	0.009	0.440	1.662
C6	-0.0227	0.1345	-0.0182	-1.289	2.380	0.854
C7	-0.0885	-0.0068	-0.1187	-1.918	2.713	-1.529
C8	0.0986	-0.0214	0.1411	-2.439	0.576	-3.558
C9	-0.0736	0.0081	-0.0597	-3.230	0.716	-5.817
C10	-0.0742	0.1743	-0.1386	-3.644	-1.613	-7.281
O11	0.0191	-0.0303	0.0806	-4.520	-1.292	-9.553
H12	0.0085	0.0374	0.0217	5.419	-0.016	6.812
H13	-0.0409	0.0400	-0.0229	6.744	-3.098	6.354
H14	-0.0028	0.0107	-0.0277	6.202	-1.031	3.695
H15	-0.0046	0.0421	0.0249	0.985	1.816	5.455
H16	0.0057	-0.0320	-0.0221	0.021	-1.304	0.778
H17	-0.0030	-0.0252	-0.0037	-1.282	4.214	1.940
H18	0.0278	-0.0171	0.0308	-3.013	4.401	-2.409
H19	-0.0171	0.0260	-0.0080	-1.573	-1.328	-2.955
H20	0.0100	-0.0003	-0.0095	-4.289	2.380	-6.414
H21	0.0692	-0.1338	0.0412	-2.636	-2.998	-6.811

Bond to hydrogen, length, relaxed length, force on H away from its neighbour:
C1–H12 1.958 2.058 0.0422
C1–H13 2.356 2.054 -0.0613
C1–H14 1.981 2.055 0.0254
C4–H15 1.935 2.048 0.0477
C5–H16 1.955 2.046 0.0386
C6–H17 2.131 2.048 -0.0236
C7–H18 2.196 2.047 -0.0393
C8–H19 2.177 2.048 -0.0318
C9–H20 2.061 2.045 -0.0026
C10–H21 1.776 2.089 0.1545

**NC(=O)/C=C\C=N\[C@H]1CO1**

Energy above the relaxed shape: 0.0124 hartree

atom	Fx (hartree/bohr)	Fy (hartree/bohr)	Fz (hartree/bohr)	x (bohr)	y (bohr)	z (bohr)
N1	-0.0246	0.0735	-0.0057	-2.915	6.501	-0.069
C2	-0.0011	0.0216	-0.0284	-2.050	4.124	0.106
O3	-0.0023	-0.0389	0.0386	-2.522	2.906	1.930
C4	0.0146	-0.0050	-0.0185	-0.640	3.321	-2.169
C5	-0.0132	0.0140	0.0226	0.387	1.006	-2.514
C6	0.0095	-0.0087	-0.0218	0.239	-1.107	-0.724
N7	0.0012	-0.0118	0.0061	1.397	-3.129	-1.388
C8	0.0143	0.0464	0.0110	1.300	-5.259	0.323
C9	-0.0117	0.0237	-0.0122	2.776	-5.144	2.692
O10	-0.0062	0.0006	0.0041	0.065	-5.007	2.663
H11	-0.0016	-0.0233	0.0205	-2.588	7.698	-1.593
H12	0.0229	-0.0255	-0.0238	-3.998	7.355	1.372
H13	-0.0039	-0.0105	0.0149	-0.353	4.727	-3.704
H14	0.0062	-0.0054	-0.0113	1.446	0.668	-4.186
H15	-0.0084	0.0070	0.0132	-0.832	-1.035	0.972
H16	-0.0039	-0.0281	-0.0146	1.035	-6.969	-0.605
H17	-0.0037	-0.0129	-0.0052	3.700	-3.349	3.215
H18	0.0120	-0.0168	0.0103	3.449	-6.848	3.457

Bond to hydrogen, length, relaxed length, force on H away from its neighbour:
N1–H11 1.965 1.892 -0.0304
N1–H12 1.995 1.895 -0.0405
C4–H13 2.101 2.047 -0.0184
C5–H14 2.008 2.047 0.0136
C6–H15 2.007 2.051 0.0159
C8–H16 1.964 2.045 0.0319
C9–H17 2.086 2.046 -0.0140
C9–H18 1.985 2.044 0.0225